# Conformers, computed (isolated molecules, atoms numbered as in the SMILES, hydrogens last, from a machine-learned potential, ±0.004 eV)

## CO[C@@](O)(CF)C1CC1

| conformer | shape | ΔE (eV) |
| --- | --- | --- |
| 1 | C1-O2-C3-O4 -63°; O2-C3-O4-H13 -74°; O2-C3-C5-F6 52°; O2-C3-C7-C8 -34° | 0.000 |
| 2 | C1-O2-C3-O4 -55°; O2-C3-O4-H13 -79°; O2-C3-C5-F6 171°; O2-C3-C7-C8 -30° | 0.036 |
| 3 | C1-O2-C3-O4 -67°; O2-C3-O4-H13 -53°; O2-C3-C5-F6 57°; O2-C3-C7-C8 88° | 0.049 |
| 4 | C1-O2-C3-O4 33°; O2-C3-O4-H13 74°; O2-C3-C5-F6 -74°; O2-C3-C7-C8 -52° | 0.062 |

## CO[C@@](O)(CF)C1CCC1

| conformer | shape | ΔE (eV) |
| --- | --- | --- |
| 1 | C1-O2-C3-O4 -64°; O2-C3-O4-H14 -70°; O2-C3-C5-F6 53°; O2-C3-C7-C8 55° | 0.000 |
| 2 | C1-O2-C3-O4 73°; O2-C3-O4-H14 49°; O2-C3-C5-F6 69°; O2-C3-C7-C8 -173° | 0.022 |
| 3 | C1-O2-C3-O4 -58°; O2-C3-O4-H14 -75°; O2-C3-C5-F6 169°; O2-C3-C7-C8 -52° | 0.032 |
| 4 | C1-O2-C3-O4 -60°; O2-C3-O4-H14 92°; O2-C3-C5-F6 -85°; O2-C3-C7-C8 66° | 0.062 |
| 5 | C1-O2-C3-O4 -61°; O2-C3-O4-H14 -56°; O2-C3-C5-F6 -70°; O2-C3-C7-C8 171° | 0.081 |

## CO[C@@](O)(CF)CC(C)=O

| conformer | shape | ΔE (eV) |
| --- | --- | --- |
| 1 | C1-O2-C3-O4 -60°; O2-C3-O4-H14 -78°; O2-C3-C5-F6 52°; O2-C3-C7-C8 58°; C3-C7-C8-C9 -122°; hydrogen bond O4-H···O10 1.93 Å | 0.000 |
| 2 | C1-O2-C3-O4 -60°; O2-C3-O4-H14 -162°; O2-C3-C5-F6 60°; O2-C3-C7-C8 172°; C3-C7-C8-C9 162°; hydrogen bond O4-H···O10 1.93 Å | 0.094 |
| 3 | C1-O2-C3-O4 60°; O2-C3-O4-H14 -165°; O2-C3-C5-F6 74°; O2-C3-C7-C8 -178°; C3-C7-C8-C9 144°; hydrogen bond O4-H···O10 1.92 Å | 0.107 |
| 4 | C1-O2-C3-O4 -54°; O2-C3-O4-H14 -76°; O2-C3-C5-F6 -71°; O2-C3-C7-C8 57°; C3-C7-C8-C9 -119°; hydrogen bond O4-H···O10 1.94 Å | 0.121 |
| 5 | C1-O2-C3-O4 -63°; O2-C3-O4-H14 93°; O2-C3-C5-F6 -84°; O2-C3-C7-C8 -57°; C3-C7-C8-C9 108° | 0.157 |

## CO[C@@](O)(CF)CCN

| conformer | shape | ΔE (eV) |
| --- | --- | --- |
| 1 | C1-O2-C3-O4 -53°; O2-C3-O4-H13 -86°; O2-C3-C5-F6 169°; O2-C3-C7-C8 63°; C3-C7-C8-N9 66°; hydrogen bond O4-H···N9 1.87 Å | 0.000 |
| 2 | C1-O2-C3-O4 45°; O2-C3-O4-H13 -118°; O2-C3-C5-F6 170°; O2-C3-C7-C8 160°; C3-C7-C8-N9 -70°; hydrogen bond O4-H···N9 1.84 Å | 0.076 |
| 3 | C1-O2-C3-O4 -59°; O2-C3-O4-H13 -63°; O2-C3-C5-F6 59°; O2-C3-C7-C8 92°; C3-C7-C8-N9 -40°; hydrogen bond O4-H···N9 1.94 Å | 0.081 |
| 4 | C1-O2-C3-O4 -62°; O2-C3-O4-H13 -84°; O2-C3-C5-F6 54°; O2-C3-C7-C8 173°; C3-C7-C8-N9 -65° | 0.163 |
| 5 | C1-O2-C3-O4 60°; O2-C3-O4-H13 68°; O2-C3-C5-F6 -72°; O2-C3-C7-C8 -54°; C3-C7-C8-N9 -180° | 0.175 |

## CO[C@@](O)(CF)Cc1ccncc1

| conformer | shape | ΔE (eV) |
| --- | --- | --- |
| 1 | C1-O2-C3-O4 -62°; O2-C3-O4-H17 -66°; O2-C3-C5-F6 55°; O2-C3-C7-C8 65°; C3-C7-C8-C9 -85° | 0.000 |
| 2 | C1-O2-C3-O4 58°; O2-C3-O4-H17 69°; O2-C3-C5-F6 -70°; O2-C3-C7-C8 -169°; C3-C7-C8-C9 109° | 0.034 |
| 3 | C1-O2-C3-O4 -65°; O2-C3-O4-H17 -57°; O2-C3-C5-F6 58°; O2-C3-C7-C8 -178°; C3-C7-C8-C9 94° | 0.050 |
| 4 | C1-O2-C3-O4 -61°; O2-C3-O4-H17 -68°; O2-C3-C5-F6 168°; O2-C3-C7-C8 -64°; C3-C7-C8-C9 80° | 0.067 |
| 5 | C1-O2-C3-O4 -59°; O2-C3-O4-H17 93°; O2-C3-C5-F6 -83°; O2-C3-C7-C8 -177°; C3-C7-C8-C9 109° | 0.082 |